**Isomers, calculated (isolated molecules, 298.15 K)**

C16H20BN3O3S (±1.4 kJ/mol)

isomer                                                 relative enthalpy (kJ/mol)
OB(O)[C@@]1(Nc2ccncc2)OC[C@]2(Sc3cc[nH]c3)CCC[C@@H]21  21.4
OB(O)[C@@]1(Nc2ccncc2)OC[C@@]2(Sc3cc[nH]c3)CCC[C@H]21  0.0
OB(O)[C@@]1(Nc2ccncc2)OC[C@]2(Sc3cc[nH]c3)CCC[C@H]21   63.8

C8H10N6O (±3 kJ/mol)

isomer                             relative enthalpy (kJ/mol)
CN(CCc1cncnn1)c1cnno1              164.8
CCOc1nn[nH]c1Nc1cncnc1             28.3
C/C=C/C(C#N)=C\n1nnc(OCN)n1        105.4
OCc1ccc(NCc2nn[nH]n2)cn1           0.0
CN(C)c1nc(C(N)=O)nnc1C#CN          84.6
O=C[C@@]1(/N=N/c2cnncn2)CCCN1      155.1
C#Cn1cnnc1NC(=O)[C@@H]1C[C@@H]1NN  255.7

C8H7ClFNO2 (±2 kJ/mol)

isomer                              relative enthalpy (kJ/mol)
Cc1c(Cl)cc(F)c([N+](=O)[O-])c1C     316.3
O=[N+]([O-])c1ccc([C@@H](F)CCl)cc1  299.1
O=C(O)[C@@H](NCl)c1ccc(F)cc1        103.4
O=[N+]([O-])c1ccc(C[C@@H](F)Cl)cc1  290.4
O=C(O)[C@@H](F)Nc1ccc(Cl)cc1        0.0

C15H23N (±1.1 kJ/mol)

isomer                                 relative enthalpy (kJ/mol)
CC[C@@H]1C[C@@H](Cc2ccccc2)CC[C@@H]1N  5.5
CC[C@@H]1C[C@@H](Cc2ccccc2)CC[C@H]1N   6.6
CC[C@@H]1C[C@H](Cc2ccccc2)CC[C@H]1N    0.0
CC[C@@H]1C[C@H](Cc2ccccc2)CC[C@@H]1N   1.6

C5H11FO3 (±0.8 kJ/mol)

isomer                   relative enthalpy (kJ/mol)
CO[C@@H](O)[C@@H](O)CCF  2.4
CO[C@@H](O)[C@H](O)CCF   0.0

C9H14S (±0.8 kJ/mol)

isomer                          relative enthalpy (kJ/mol)
C1C[C@@H]2[C@H]3CSCC[C@@]23C1   0.0
C1C[C@@H]2[C@@H]3CSCC[C@@]23C1  103.6